## Calculated effects of one substituent (gas phase, 298.15 K, machine-learned potential, ±0.6 kcal/mol)

### Bond dissociation enthalpy

{"substituent": "mercapto", "molecule": "COCOc1cccc(S)c1", "product": "COC[O] + Sc1c[c]ccc1", "bond_dissociation_enthalpy_kcal_per_mol": 100.5}
{"substituent": "isopropyl", "molecule": "COCOc1cccc(C(C)C)c1", "product": "COC[O] + CC(C)c1c[c]ccc1", "bond_dissociation_enthalpy_kcal_per_mol": 100.5}
{"substituent": "acetyl", "molecule": "COCOc1cccc(C(C)=O)c1", "product": "COC[O] + CC(=O)c1c[c]ccc1", "bond_dissociation_enthalpy_kcal_per_mol": 100.7}
{"substituent": "cyclopropyl", "molecule": "COCOc1cccc(C2CC2)c1", "product": "COC[O] + [c]1cccc(C2CC2)c1", "bond_dissociation_enthalpy_kcal_per_mol": 100.4}
{"substituent": "methylsulfonyl", "molecule": "COCOc1cccc(S(C)(=O)=O)c1", "product": "COC[O] + CS(=O)(=O)c1c[c]ccc1", "bond_dissociation_enthalpy_kcal_per_mol": 101.4}
{"substituent": "chloro", "molecule": "COCOc1cccc(Cl)c1", "product": "COC[O] + Clc1c[c]ccc1", "bond_dissociation_enthalpy_kcal_per_mol": 100.7}
{"substituent": "hydroxymethyl", "molecule": "COCOc1cccc(CO)c1", "product": "COC[O] + OCc1c[c]ccc1", "bond_dissociation_enthalpy_kcal_per_mol": 100.4}
{"substituent": "formyl", "molecule": "COCOc1cccc(C=O)c1", "product": "COC[O] + O=Cc1c[c]ccc1", "bond_dissociation_enthalpy_kcal_per_mol": 101.0}
{"substituent": "bromo", "molecule": "COCOc1cccc(Br)c1", "product": "COC[O] + Brc1c[c]ccc1", "bond_dissociation_enthalpy_kcal_per_mol": 100.6}
{"substituent": "ethynyl", "molecule": "C#Cc1cccc(OCOC)c1", "product": "C#Cc1c[c]ccc1 + COC[O]", "bond_dissociation_enthalpy_kcal_per_mol": 100.6}
{"substituent": "methylthio", "molecule": "COCOc1cccc(SC)c1", "product": "COC[O] + CSc1c[c]ccc1", "bond_dissociation_enthalpy_kcal_per_mol": 100.5}
{"substituent": "benzyl", "molecule": "COCOc1cccc(Cc2ccccc2)c1", "product": "COC[O] + [c]1cccc(Cc2ccccc2)c1", "bond_dissociation_enthalpy_kcal_per_mol": 100.7}
{"substituent": "vinyl", "molecule": "C=Cc1cccc(OCOC)c1", "product": "C=Cc1c[c]ccc1 + COC[O]", "bond_dissociation_enthalpy_kcal_per_mol": 100.7}
{"substituent": "cyano", "molecule": "COCOc1cccc(C#N)c1", "product": "COC[O] + N#Cc1c[c]ccc1", "bond_dissociation_enthalpy_kcal_per_mol": 101.3}
{"substituent": "H", "molecule": "COCOc1ccccc1", "product": "COC[O] + [c]1ccccc1", "bond_dissociation_enthalpy_kcal_per_mol": 100.4}
{"substituent": "methoxycarbonyl", "molecule": "COCOc1cccc(C(=O)OC)c1", "product": "COC[O] + COC(=O)c1c[c]ccc1", "bond_dissociation_enthalpy_kcal_per_mol": 100.7}
{"substituent": "amino", "molecule": "COCOc1cccc(N)c1", "product": "COC[O] + Nc1c[c]ccc1", "bond_dissociation_enthalpy_kcal_per_mol": 100.4}
{"substituent": "methyl", "molecule": "COCOc1cccc(C)c1", "product": "COC[O] + Cc1c[c]ccc1", "bond_dissociation_enthalpy_kcal_per_mol": 100.3}
{"substituent": "acetoxy", "molecule": "COCOc1cccc(OC(C)=O)c1", "product": "COC[O] + CC(=O)Oc1c[c]ccc1", "bond_dissociation_enthalpy_kcal_per_mol": 100.9}
{"substituent": "dimethylamino", "molecule": "COCOc1cccc(N(C)C)c1", "product": "COC[O] + CN(C)c1c[c]ccc1", "bond_dissociation_enthalpy_kcal_per_mol": 100.3}
{"substituent": "carbamoyl", "molecule": "COCOc1cccc(C(N)=O)c1", "product": "COC[O] + NC(=O)c1c[c]ccc1", "bond_dissociation_enthalpy_kcal_per_mol": 101.0}
{"substituent": "trifluoromethyl", "molecule": "COCOc1cccc(C(F)(F)F)c1", "product": "COC[O] + FC(F)(F)c1c[c]ccc1", "bond_dissociation_enthalpy_kcal_per_mol": 101.2}
{"substituent": "phenyl", "molecule": "COCOc1cccc(-c2ccccc2)c1", "product": "COC[O] + [c]1cccc(-c2ccccc2)c1", "bond_dissociation_enthalpy_kcal_per_mol": 100.6}
{"substituent": "methoxy", "molecule": "COCOc1cccc(OC)c1", "product": "COC[O] + COc1c[c]ccc1", "bond_dissociation_enthalpy_kcal_per_mol": 100.4}
{"substituent": "acetamido", "molecule": "COCOc1cccc(NC(C)=O)c1", "product": "COC[O] + CC(=O)Nc1c[c]ccc1", "bond_dissociation_enthalpy_kcal_per_mol": 100.5}
{"substituent": "aminomethyl", "molecule": "COCOc1cccc(CN)c1", "product": "COC[O] + NCc1c[c]ccc1", "bond_dissociation_enthalpy_kcal_per_mol": 100.5}
{"substituent": "ethyl", "molecule": "CCc1cccc(OCOC)c1", "product": "CCc1c[c]ccc1 + COC[O]", "bond_dissociation_enthalpy_kcal_per_mol": 100.4}
{"substituent": "nitro", "molecule": "COCOc1cccc([N+](=O)[O-])c1", "product": "COC[O] + O=[N+]([O-])c1c[c]ccc1", "bond_dissociation_enthalpy_kcal_per_mol": 101.4}
{"substituent": "hydroxy", "molecule": "COCOc1cccc(O)c1", "product": "COC[O] + Oc1c[c]ccc1", "bond_dissociation_enthalpy_kcal_per_mol": 100.5}
{"substituent": "tert-butyl", "molecule": "COCOc1cccc(C(C)(C)C)c1", "product": "COC[O] + CC(C)(C)c1c[c]ccc1", "bond_dissociation_enthalpy_kcal_per_mol": 100.5}
{"substituent": "fluoro", "molecule": "COCOc1cccc(F)c1", "product": "COC[O] + Fc1c[c]ccc1", "bond_dissociation_enthalpy_kcal_per_mol": 100.7}
{"substituent": "carboxy", "molecule": "COCOc1cccc(C(=O)O)c1", "product": "COC[O] + O=C(O)c1c[c]ccc1", "bond_dissociation_enthalpy_kcal_per_mol": 100.8}

### Hydrolysis of the C(=O)-N bond with O

{"substituent": "vinyl", "molecule": "C=CCNC(=O)COS(C)(=O)=O", "product": "C=CCN + CS(=O)(=O)OCC(=O)O", "reaction_enthalpy_kcal_per_mol": 8.2}
{"substituent": "fluoro", "molecule": "CS(=O)(=O)OCC(=O)NCF", "product": "CS(=O)(=O)OCC(=O)O + NCF", "reaction_enthalpy_kcal_per_mol": 2.8}
{"substituent": "isopropyl", "molecule": "CC(C)CNC(=O)COS(C)(=O)=O", "product": "CC(C)CN + CS(=O)(=O)OCC(=O)O", "reaction_enthalpy_kcal_per_mol": 9.7}
{"substituent": "H", "molecule": "CNC(=O)COS(C)(=O)=O", "product": "CN + CS(=O)(=O)OCC(=O)O", "reaction_enthalpy_kcal_per_mol": 9.0}
{"substituent": "trifluoromethyl", "molecule": "CS(=O)(=O)OCC(=O)NCC(F)(F)F", "product": "CS(=O)(=O)OCC(=O)O + NCC(F)(F)F", "reaction_enthalpy_kcal_per_mol": 5.7}
{"substituent": "aminomethyl", "molecule": "CS(=O)(=O)OCC(=O)NCCN", "product": "CS(=O)(=O)OCC(=O)O + NCCN", "reaction_enthalpy_kcal_per_mol": 9.0}
{"substituent": "acetoxy", "molecule": "CC(=O)OCNC(=O)COS(C)(=O)=O", "product": "CC(=O)OCN + CS(=O)(=O)OCC(=O)O", "reaction_enthalpy_kcal_per_mol": 7.8}

### Loss of hydrogen from the alcohol

{"substituent": "methylthio", "molecule": "CSC(O)C(=O)OCC(C)C", "product": "CSC(=O)C(=O)OCC(C)C + [H][H]", "reaction_enthalpy_kcal_per_mol": 14.4}
{"substituent": "carboxy", "molecule": "CC(C)COC(=O)C(O)C(=O)O", "product": "CC(C)COC(=O)C(=O)C(=O)O + [H][H]", "reaction_enthalpy_kcal_per_mol": 28.7}
{"substituent": "methoxy", "molecule": "COC(O)C(=O)OCC(C)C", "product": "COC(=O)C(=O)OCC(C)C + [H][H]", "reaction_enthalpy_kcal_per_mol": 9.1}
{"substituent": "nitro", "molecule": "CC(C)COC(=O)C(O)[N+](=O)[O-]", "product": "CC(C)COC(=O)C(=O)[N+](=O)[O-] + [H][H]", "reaction_enthalpy_kcal_per_mol": 29.2}
{"substituent": "benzyl", "molecule": "CC(C)COC(=O)C(O)Cc1ccccc1", "product": "CC(C)COC(=O)C(=O)Cc1ccccc1 + [H][H]", "reaction_enthalpy_kcal_per_mol": 22.2}
{"substituent": "fluoro", "molecule": "CC(C)COC(=O)C(O)F", "product": "CC(C)COC(=O)C(=O)F + [H][H]", "reaction_enthalpy_kcal_per_mol": 16.5}
{"substituent": "tert-butyl", "molecule": "CC(C)COC(=O)C(O)C(C)(C)C", "product": "CC(C)COC(=O)C(=O)C(C)(C)C + [H][H]", "reaction_enthalpy_kcal_per_mol": 22.6}
{"substituent": "isopropyl", "molecule": "CC(C)COC(=O)C(O)C(C)C", "product": "CC(C)COC(=O)C(=O)C(C)C + [H][H]", "reaction_enthalpy_kcal_per_mol": 22.5}
{"substituent": "amino", "molecule": "CC(C)COC(=O)C(N)O", "product": "CC(C)COC(=O)C(N)=O + [H][H]", "reaction_enthalpy_kcal_per_mol": 4.6}
{"substituent": "dimethylamino", "molecule": "CC(C)COC(=O)C(O)N(C)C", "product": "CC(C)COC(=O)C(=O)N(C)C + [H][H]", "reaction_enthalpy_kcal_per_mol": 7.2}
{"substituent": "formyl", "molecule": "CC(C)COC(=O)C(O)C=O", "product": "CC(C)COC(=O)C(=O)C=O + [H][H]", "reaction_enthalpy_kcal_per_mol": 27.8}
{"substituent": "acetamido", "molecule": "CC(=O)NC(O)C(=O)OCC(C)C", "product": "CC(=O)NC(=O)C(=O)OCC(C)C + [H][H]", "reaction_enthalpy_kcal_per_mol": 12.1}
{"substituent": "ethynyl", "molecule": "C#CC(O)C(=O)OCC(C)C", "product": "C#CC(=O)C(=O)OCC(C)C + [H][H]", "reaction_enthalpy_kcal_per_mol": 23.0}
{"substituent": "methoxycarbonyl", "molecule": "COC(=O)C(O)C(=O)OCC(C)C", "product": "COC(=O)C(=O)C(=O)OCC(C)C + [H][H]", "reaction_enthalpy_kcal_per_mol": 28.3}
{"substituent": "hydroxy", "molecule": "CC(C)COC(=O)C(O)O", "product": "CC(C)COC(=O)C(=O)O + [H][H]", "reaction_enthalpy_kcal_per_mol": 7.6}
{"substituent": "methyl", "molecule": "CC(C)COC(=O)C(C)O", "product": "CC(=O)C(=O)OCC(C)C + [H][H]", "reaction_enthalpy_kcal_per_mol": 21.2}
{"substituent": "cyano", "molecule": "CC(C)COC(=O)C(O)C#N", "product": "CC(C)COC(=O)C(=O)C#N + [H][H]", "reaction_enthalpy_kcal_per_mol": 27.4}
{"substituent": "methylsulfonyl", "molecule": "CC(C)COC(=O)C(O)S(C)(=O)=O", "product": "CC(C)COC(=O)C(=O)S(C)(=O)=O + [H][H]", "reaction_enthalpy_kcal_per_mol": 30.4}
{"substituent": "aminomethyl", "molecule": "CC(C)COC(=O)C(O)CN", "product": "CC(C)COC(=O)C(=O)CN + [H][H]", "reaction_enthalpy_kcal_per_mol": 22.8}
{"substituent": "chloro", "molecule": "CC(C)COC(=O)C(O)Cl", "product": "CC(C)COC(=O)C(=O)Cl + [H][H]", "reaction_enthalpy_kcal_per_mol": 20.3}
{"substituent": "acetyl", "molecule": "CC(=O)C(O)C(=O)OCC(C)C", "product": "CC(=O)C(=O)C(=O)OCC(C)C + [H][H]", "reaction_enthalpy_kcal_per_mol": 26.4}
{"substituent": "phenyl", "molecule": "CC(C)COC(=O)C(O)c1ccccc1", "product": "CC(C)COC(=O)C(=O)c1ccccc1 + [H][H]", "reaction_enthalpy_kcal_per_mol": 21.1}
{"substituent": "mercapto", "molecule": "CC(C)COC(=O)C(O)S", "product": "CC(C)COC(=O)C(=O)S + [H][H]", "reaction_enthalpy_kcal_per_mol": 15.5}
{"substituent": "bromo", "molecule": "CC(C)COC(=O)C(O)Br", "product": "CC(C)COC(=O)C(=O)Br + [H][H]", "reaction_enthalpy_kcal_per_mol": 21.6}
{"substituent": "trifluoromethyl", "molecule": "CC(C)COC(=O)C(O)C(F)(F)F", "product": "CC(C)COC(=O)C(=O)C(F)(F)F + [H][H]", "reaction_enthalpy_kcal_per_mol": 31.3}
{"substituent": "vinyl", "molecule": "C=CC(O)C(=O)OCC(C)C", "product": "C=CC(=O)C(=O)OCC(C)C + [H][H]", "reaction_enthalpy_kcal_per_mol": 20.6}
{"substituent": "ethyl", "molecule": "CCC(O)C(=O)OCC(C)C", "product": "CCC(=O)C(=O)OCC(C)C + [H][H]", "reaction_enthalpy_kcal_per_mol": 21.2}
{"substituent": "H", "molecule": "CC(C)COC(=O)CO", "product": "CC(C)COC(=O)C=O + [H][H]", "reaction_enthalpy_kcal_per_mol": 25.7}
{"substituent": "acetoxy", "molecule": "CC(=O)OC(O)C(=O)OCC(C)C", "product": "CC(=O)OC(=O)C(=O)OCC(C)C + [H][H]", "reaction_enthalpy_kcal_per_mol": 19.3}
{"substituent": "cyclopropyl", "molecule": "CC(C)COC(=O)C(O)C1CC1", "product": "CC(C)COC(=O)C(=O)C1CC1 + [H][H]", "reaction_enthalpy_kcal_per_mol": 19.3}
{"substituent": "carbamoyl", "molecule": "CC(C)COC(=O)C(O)C(N)=O", "product": "CC(C)COC(=O)C(=O)C(N)=O + [H][H]", "reaction_enthalpy_kcal_per_mol": 26.9}